Bond lengths and angles of COC(=O)[C@H]1Cc2cccc(C)c2[C@@H]1[Si](C)(C)C, computed (gas phase, atoms numbered as in the SMILES, hydrogens last)

bond	length (Å)
C1-O2	1.431
O2-C3	1.347
C3=O4	1.204
C3-C5	1.513
C5-C6	1.537
C6-C7	1.505
C7:C8	1.385
C8:C9	1.393
C9:C10	1.390
C10:C11	1.399
C11-C12	1.504
C11:C13	1.396
C13-C14	1.510
C14-Si15	1.898
Si15-C16	1.867
Si15-C17	1.870
Si15-C18	1.869
C14-C5	1.561
C13:C7	1.399

angle	value (degrees)
C1-O2-C3	114.4
O2-C3-O4	123.0
O2-C3-C5	110.7
O4-C3-C5	126.3
C3-C5-C6	111.1
C3-C5-C14	110.1
C6-C5-C14	105.3
C5-C6-C7	103.4
C6-C7-C8	128.0
C6-C7-C13	110.9
C8-C7-C13	121.1
C7-C8-C9	118.6
C8-C9-C10	120.2
C9-C10-C11	121.8